## Isomers (calculated, isolated molecules, 298.15 K, machine-learned potential, ±1.2 kJ/mol)

### C4H9FN2

isomer: ΔH relative to the lowest isomer listed (kJ/mol)
- C/N=C(\N)CCF: 0
- NCC/C=N/CF: 41
- C/N=C(/CN)CF: 68
- NN1CC[C@@H](F)C1: 96
- N[C@@H]1CCN(F)C1: 177
- FN1CCNCC1: 198

### C8H8N6O4

- C/C(=N/c1nc(C(=O)O)nn1CO)c1conn1: 0
- C/C(=N\c1nc(C(=O)O)nn1CO)c1conn1: 2

### C12H18N2O3

- N#C[C@@]1(OC(=O)[C@H]2CCCNC2)CCC[C@H]1O: 0
- N#C[C@@]1(OC(=O)[C@@H]2CCCNC2)CCC[C@H]1O: 2
- N#C[C@@]1(OC(=O)[C@H]2CCCNC2)CCC[C@@H]1O: 3
- N#C[C@@]1(OC(=O)[C@@H]2CCCNC2)CCC[C@@H]1O: 4